Tautomers, computed (gas phase, 298.15 K, ±0.6 kcal/mol)

tautomer A: tautomer B; ΔH (A to B) (kcal/mol); ΔG (A to B) (kcal/mol); B at equilibrium (%)
CCC(O)C(=O)OCCO: CC=C(O)C(O)OCCO; 24.5; 24.5; <1
CCC(O)C(=O)OCCO: CCC(=O)C(O)OCCO; 13.1; 12.2; <1
CCC(O)C(=O)OCCO: CCC(O)=C(O)OCCO; 25.3; 25.3; <1
CSc1ccc2c(C(N)=O)c[nH]c2c1: CSc1ccc2c(c1)N=CC2=C(N)O; 21.6; 21.7; <1
CSc1ccc2c(C(N)=O)c[nH]c2c1: CSc1ccc2c(c1)N=CC2C(N)=O; 11.6; 11.6; <1
CSc1ccc2c(C(N)=O)c[nH]c2c1: CSc1ccc2c(c1)N=CC2C(=N)O; 23.7; 24.2; <1
CSc1ccc2c(C(N)=O)c[nH]c2c1: CSc1ccc2c(C(=N)O)c[nH]c2c1; 11.2; 11.3; <1